## Computed isomers (isolated molecules, 298.15 K)

### C19H32N4S (±1.4 kJ/mol)

isomer	relative enthalpy (kJ/mol)
CC[C@H]1N[C@H](S)C[C@H]1C/N=C\c1ncc(N(C)C)cc1C(C)(C)C	13.2
CC[C@H]1N[C@H](S)C[C@@H]1C/N=C\c1ncc(N(C)C)cc1C(C)(C)C	6.9
CC[C@H]1N[C@@H](S)C[C@H]1C/N=C/c1ncc(N(C)C)cc1C(C)(C)C	0.4
CC[C@H]1N[C@H](S)C[C@H]1C/N=C/c1ncc(N(C)C)cc1C(C)(C)C	0.0

### C8H16N2O2 (±0.9 kJ/mol)

isomer	relative enthalpy (kJ/mol)
CC[C@H]1CCC[C@H](N[N+](=O)[O-])C1	4.0
CC[C@H]1CCC[C@@H](N[N+](=O)[O-])C1	0.0

### C6H9F3OS (±2 kJ/mol)

isomer	relative enthalpy (kJ/mol)
CS[C@H]1CO[C@H](C(F)(F)F)C1	50.8
CS[C@H](CC=O)CC(F)(F)F	38.9
FC(F)(F)[C@H]1CCC[C@H](S)O1	20.8
FC(F)(F)O[C@H]1CCCCS1	0.0

### C5H11N3O2 (±1.9 kJ/mol)

isomer	relative enthalpy (kJ/mol)
N[C@H]1CC[C@@H]([N+](=O)[O-])CN1	424.1
O/N=C\OCC1NCCN1	423.3
NN[C@]1(C(=O)O)CCCN1	217.1
CC(=O)CNC(=O)NCN	123.1
CC(C)NC(=O)NC(N)=O	0.0

### C8H12N2O2Si (±2 kJ/mol)

isomer	relative enthalpy (kJ/mol)
N[C@H](C[SiH3])c1ccc([N+](=O)[O-])cc1	403.8
NCC[SiH2]c1ccc([N+](=O)[O-])cc1	385.7
NC[SiH2]Cc1ccc([N+](=O)[O-])cc1	383.5
COc1ccc(NC(=O)N[SiH3])cc1	57.4
Nc1ccc([C@H](N[SiH3])C(=O)O)cc1	39.1
NC(=O)[SiH2]OCc1ccc(N)cc1	0.0

### C14H19NO5S2 (±4 kJ/mol)

isomer	relative enthalpy (kJ/mol)
C=CCSc1cc(/C=C/S(=O)(=O)[C@]2(C)C[C@@H](CO)NO2)co1	64.9
CO[C@H]1[C@@H](CSc2ccccc2)C[C@H](S(C)(=O)=O)[C@H]1[N+](=O)[O-]	0.0